## Computed conformers (gas phase, atoms numbered as in the SMILES, hydrogens last, machine-learned potential, ±0.4 kJ/mol)

### N#C[C@H]1[C@H](Cl)NCC[C@]1(OC(F)(F)F)C(=O)OCNN

conformer	shape	ΔE (kJ/mol)
1	C8-C9-O10-C11 -51°; C9-O10-C11-F12 -152°; C8-C9-C15-O16 -49°; C9-C15-O17-C18 172°; C15-O17-C18-N19 -83°; C2 on C3 equatorial; Cl5 on C4 equatorial; O10 on C9 axial; C15 on C9 equatorial; hydrogen bond N20-H···N1 2.27 Å	0.00
2	C8-C9-O10-C11 -54°; C9-O10-C11-F12 -43°; C8-C9-C15-O16 179°; C9-C15-O17-C18 -177°; C15-O17-C18-N19 177°; C2 on C3 axial; Cl5 on C4 axial; O10 on C9 equatorial; C15 on C9 axial	15.75
3	C8-C9-O10-C11 -52°; C9-O10-C11-F12 -27°; C8-C9-C15-O16 131°; C9-C15-O17-C18 -176°; C15-O17-C18-N19 179°; C2 on C3 equatorial; Cl5 on C4 equatorial; O10 on C9 axial; C15 on C9 equatorial	18.25
4	C8-C9-O10-C11 -166°; C9-O10-C11-F12 -169°; C8-C9-C15-O16 -157°; C9-C15-O17-C18 174°; C15-O17-C18-N19 -171°; C2 on C3 axial; Cl5 on C4 axial; O10 on C9 equatorial; C15 on C9 axial	22.45
5	C8-C9-O10-C11 -53°; C9-O10-C11-F12 92°; C8-C9-C15-O16 134°; C9-C15-O17-C18 -164°; C15-O17-C18-N19 72°; C2 on C3 equatorial; Cl5 on C4 equatorial; O10 on C9 axial; C15 on C9 equatorial	25.56

### N#C[C@H]1[C@@H](Cl)NCC[C@]1(OC(F)(F)F)C(=O)OCNN

conformer	shape	ΔE (kJ/mol)
1	C8-C9-O10-C11 -52°; C9-O10-C11-F12 -35°; C8-C9-C15-O16 -34°; C9-C15-O17-C18 173°; C15-O17-C18-N19 -172°; C2 on C3 equatorial; Cl5 on C4 axial; O10 on C9 axial; C15 on C9 equatorial	0.00
2	C8-C9-O10-C11 -52°; C9-O10-C11-F12 86°; C8-C9-C15-O16 -32°; C9-C15-O17-C18 168°; C15-O17-C18-N19 -81°; C2 on C3 equatorial; Cl5 on C4 axial; O10 on C9 axial; C15 on C9 equatorial; hydrogen bond N20-H···N1 2.28 Å	7.90
3	C8-C9-O10-C11 180°; C9-O10-C11-F12 51°; C8-C9-C15-O16 -121°; C9-C15-O17-C18 179°; C15-O17-C18-N19 -75°; C2 on C3 axial; Cl5 on C4 equatorial; O10 on C9 equatorial; C15 on C9 axial	9.95
4	C8-C9-O10-C11 -158°; C9-O10-C11-F12 115°; C8-C9-C15-O16 -95°; C9-C15-O17-C18 -178°; C15-O17-C18-N19 -114°; C2 on C3 equatorial; Cl5 on C4 axial; O10 on C9 axial; C15 on C9 equatorial	16.97
5	C8-C9-O10-C11 -159°; C9-O10-C11-F12 -121°; C8-C9-C15-O16 -100°; C9-C15-O17-C18 178°; C15-O17-C18-N19 -176°; C2 on C3 equatorial; Cl5 on C4 axial; O10 on C9 axial; C15 on C9 equatorial	17.54

### N#C[C@H]1[C@@H](Cl)NCC[C@@]1(OC(F)(F)F)C(=O)OCNN

conformer	shape	ΔE (kJ/mol)
1	C8-C9-O10-C11 165°; C9-O10-C11-F12 171°; C8-C9-C15-O16 167°; C9-C15-O17-C18 173°; C15-O17-C18-N19 -104°; C2 on C3 axial; Cl5 on C4 equatorial; O10 on C9 axial; C15 on C9 equatorial	0.00
2	C8-C9-O10-C11 58°; C9-O10-C11-F12 -78°; C8-C9-C15-O16 2°; C9-C15-O17-C18 -176°; C15-O17-C18-N19 177°; C2 on C3 axial; Cl5 on C4 equatorial; O10 on C9 axial; C15 on C9 equatorial	2.52
3	C8-C9-O10-C11 -180°; C9-O10-C11-F12 78°; C8-C9-C15-O16 -53°; C9-C15-O17-C18 -174°; C15-O17-C18-N19 164°; C2 on C3 axial; Cl5 on C4 equatorial; O10 on C9 axial; C15 on C9 equatorial	2.94
4	C8-C9-O10-C11 180°; C9-O10-C11-F12 82°; C8-C9-C15-O16 118°; C9-C15-O17-C18 -180°; C15-O17-C18-N19 76°; C2 on C3 equatorial; Cl5 on C4 axial; O10 on C9 equatorial; C15 on C9 axial	6.05

### CC(=O)N[C@H]1CCC[C@H]([C@H](C)c2nncc([N+](=O)[O-])n2)CC1

conformer	shape	ΔE (kJ/mol)
1	C1-C2-N4-C5 178°; C2-N4-C5-C6 157°; C8-C9-C10-C11 179°; C9-C10-C12-N13 -123°; C15-C16-N17-O18 -3°	0.00
2	C1-C2-N4-C5 180°; C2-N4-C5-C6 158°; C8-C9-C10-C11 -179°; C9-C10-C12-N13 56°; C15-C16-N17-O18 180°	3.92
3	C1-C2-N4-C5 -179°; C2-N4-C5-C6 157°; C8-C9-C10-C11 51°; C9-C10-C12-N13 -99°; C15-C16-N17-O18 -7°	5.22
4	C1-C2-N4-C5 -180°; C2-N4-C5-C6 155°; C8-C9-C10-C11 -59°; C9-C10-C12-N13 -71°; C15-C16-N17-O18 5°	5.59
5	C1-C2-N4-C5 176°; C2-N4-C5-C6 154°; C8-C9-C10-C11 52°; C9-C10-C12-N13 85°; C15-C16-N17-O18 1°	6.82